Geometry (calculated, gas phase, Å, at the energy minimum):

22
C8H11NO2
H -3.9307 1.4308 -4.0964
H 0.9796 2.3308 0.3032
C -1.4799 0.5358 -2.2455
C 1.4502 0.6359 1.4606
H 3.4692 -0.8258 2.5192
C -0.0757 0.6281 -0.4771
H -2.7196 0.1872 -4.5179
O -1.3995 -0.6517 -2.4494
C -3.2723 0.6611 -3.7111
H 2.7759 -2.4659 2.1363
C 1.3617 -0.7831 1.8173
H 1.5013 -0.3256 3.9864
C 1.4161 -1.1431 3.2866
O -2.3757 1.3351 -2.8245
H -0.2650 -0.4416 -0.3872
N -0.6507 1.3085 -1.4019
C 0.8248 1.2713 0.4526
H -3.8384 -0.0960 -3.1748
H 0.7976 -1.9638 3.6139
H 2.1009 1.2263 2.0985
H 0.7420 -1.4140 1.1996
C 2.5882 -1.4403 2.4117
SMILES: COC(=O)/N=C/C=C\C1CC1